## Bond lengths and angles, computed (isolated molecules, atoms numbered as in the SMILES, hydrogens last)

### C=C/C=C/C=C/C=C\COC

bond: length (Å)
- C1=C2: 1.340
- C2-C3: 1.447
- C3=C4: 1.349
- C4-C5: 1.441
- C5=C6: 1.350
- C6-C7: 1.448
- C7=C8: 1.345
- C8-C9: 1.497
- C9-O10: 1.418
- O10-C11: 1.411

angle: value (degrees)
- C1-C2-C3: 123.7
- C2-C3-C4: 123.7
- C3-C4-C5: 123.6
- C4-C5-C6: 123.9
- C5-C6-C7: 122.6
- C6-C7-C8: 126.8
- C7-C8-C9: 126.8
- C8-C9-O10: 111.9
- C9-O10-C11: 112.0

### C=C/C=C/C=C\C=C\COC

bond: length (Å)
- C1=C2: 1.340
- C2-C3: 1.447
- C3=C4: 1.349
- C4-C5: 1.444
- C5=C6: 1.352
- C6-C7: 1.449
- C7=C8: 1.340
- C8-C9: 1.491
- C9-O10: 1.405
- O10-C11: 1.408

angle: value (degrees)
- C1-C2-C3: 123.6
- C2-C3-C4: 123.9
- C3-C4-C5: 122.7
- C4-C5-C6: 126.3
- C5-C6-C7: 126.1
- C6-C7-C8: 122.5
- C7-C8-C9: 124.6
- C8-C9-O10: 110.7
- C9-O10-C11: 111.4